## Reaction energies, computed (gas phase, 298.15 K, from a machine-learned potential, ±3 kJ/mol)

{"reaction": "O=C(NCO)c1cccc(Cl)c1 + ClCl (chlorine) → O=C(NCO)c1ccc(Cl)c(Cl)c1 + Cl (hydrogen chloride)", "type": "chlorination of the aromatic ring", "reaction_enthalpy_kj_per_mol": -113.0}
{"reaction": "O=C(NCO)c1cccc(Cl)c1 → O=CNC(=O)c1cccc(Cl)c1 + [H][H] (hydrogen)", "type": "loss of hydrogen from the alcohol", "reaction_enthalpy_kj_per_mol": 47.0}
{"reaction": "CC#CC=NOC(C)=O + C (methane) → CC (ethane) + CC#CC=NOC=O", "type": "exchange of groups with methane", "reaction_enthalpy_kj_per_mol": 35.0}
{"reaction": "CC#CC=NOC(C)=O + [H][H] (hydrogen) → CC=CC=NOC(C)=O", "type": "hydrogenation of the C#C bond to C=C", "reaction_enthalpy_kj_per_mol": -182.4}
{"reaction": "C#CCOC(=O)COC + O (water) → C#CCO (hydroxymethylacetylene) + COCC(=O)O", "type": "hydrolysis of the C(=O)-O bond", "reaction_enthalpy_kj_per_mol": 12.7}
{"reaction": "C#CCOC(=O)COC + ClCl (chlorine) → C#CC(Cl)OC(=O)COC + Cl (hydrogen chloride)", "type": "chlorination of a saturated carbon", "reaction_enthalpy_kj_per_mol": -111.2}